# Calculated bond dissociation enthalpies (isolated molecules, 298.15 K, some bonds left out, ±0.019 eV)

## OC1NCCCS1

| bond | radicals formed | bond dissociation enthalpy (eV) |
| --- | --- | --- |
| C-H | OC1NC[CH]CS1 + [H] | 4.302 |
| C-H | OC1N[CH]CCS1 + [H] | 4.064 |
| N-H | OC1[N]CCCS1 + [H] | 4.061 |
| C-H | O[C]1NCCCS1 + [H] | 3.950 |
| C-O | [OH] + [CH]1NCCCS1 | 3.867 |

## OC1NCCO1

| bond | radicals formed | bond dissociation enthalpy (eV) |
| --- | --- | --- |
| O-H | [O]C1NCCO1 + [H] | 4.565 |
| C-O | [OH] + [CH]1NCCO1 | 4.322 |
| N-H | OC1[N]CCO1 + [H] | 4.213 |
| C-H | OC1NC[CH]O1 + [H] | 4.170 |
| C-H | O[C]1NCCO1 + [H] | 4.150 |
| C-H | OC1N[CH]CO1 + [H] | 4.058 |

## OC=CC(CCn1cc(C(F)(F)F)nn1)Nc1ccon1

| bond | radicals formed | bond dissociation enthalpy (eV) |
| --- | --- | --- |
| C-H | OC=CC(CCn1[c]c(C(F)(F)F)nn1)Nc1ccon1 + [H] | 5.352 |
| C-H | OC=CC(CCn1cc(C(F)(F)F)nn1)Nc1[c]con1 + [H] | 5.290 |
| C-F | OC=CC(CCn1cc([C](F)F)nn1)Nc1ccon1 + [F] | 5.289 |
| C-H | OC=CC(CCn1cc(C(F)(F)F)nn1)Nc1c[c]on1 + [H] | 5.153 |
| C-C | OC=CC(CCn1c[c]nn1)Nc1ccon1 + F[C](F)F | 5.007 |
| C-O | [OH] + [CH]=CC(CCn1cc(C(F)(F)F)nn1)Nc1ccon1 | 4.901 |
| C-H | OC=[C]C(CCn1cc(C(F)(F)F)nn1)Nc1ccon1 + [H] | 4.870 |
| C-N | [NH]C(C=CO)CCn1cc(C(F)(F)F)nn1 + [c]1ccon1 | 4.741 |
| C-H | O[C]=CC(CCn1cc(C(F)(F)F)nn1)Nc1ccon1 + [H] | 4.654 |
| C-N | [CH2]CC(C=CO)Nc1ccon1 + FC(F)(F)C1=C[N]N=N1 | 4.443 |
| C-H | OC=CC([CH]Cn1cc(C(F)(F)F)nn1)Nc1ccon1 + [H] | 4.407 |
| C-C | [CH]=CO + FC(F)(F)c1cn(CC[CH]Nc2ccon2)nn1 | 4.392 |
| C-H | OC=CC(C[CH]n1cc(C(F)(F)F)nn1)Nc1ccon1 + [H] | 4.287 |
| N-H | OC=CC(CCn1cc(C(F)(F)F)nn1)[N]c1ccon1 + [H] | 4.042 |
| O-H | [O]C=CC(CCn1cc(C(F)(F)F)nn1)Nc1ccon1 + [H] | 3.858 |
| C-C | [CH2]C(C=CO)Nc1ccon1 + [CH2]n1cc(C(F)(F)F)nn1 | 3.842 |
| C-H | OC=C[C](CCn1cc(C(F)(F)F)nn1)Nc1ccon1 + [H] | 3.595 |
| C-C | OC=C[CH]Nc1ccon1 + [CH2]Cn1cc(C(F)(F)F)nn1 | 3.285 |
| C-N | OC=C[CH]CCn1cc(C(F)(F)F)nn1 + [NH]c1ccon1 | 2.972 |